Enthalpies of homolysis of CC(=O)NC1CC(S(C)(=O)=O)OC1=O, calculated (isolated molecules, 298.15 K, machine-learned potential, ±2 kJ/mol):

bond: radicals formed; enthalpy of homolysis (kJ/mol)
- C-S: CC(=O)NC1C[CH]OC1=O + C[S](=O)=O; 288
- C-S: CC(=O)NC1CC([S](=O)=O)OC1=O + methyl radical ([CH3]); 306
- C-H: CC(=O)N[C]1CC(S(C)(=O)=O)OC1=O + hydrogen atom ([H]); 352
- C-C: methyl radical ([CH3]) + CS(=O)(=O)C1CC(N[C]=O)C(=O)O1; 378
- C-N: CC([NH])=O + CS(=O)(=O)C1C[CH]C(=O)O1; 381
- C-N: acetyl radical (C[C]=O) + CS(=O)(=O)C1CC([NH])C(=O)O1; 403
- C-H: [CH2]C(=O)NC1CC(S(C)(=O)=O)OC1=O + hydrogen atom ([H]); 415
- C-H: CC(=O)NC1C[C](S(C)(=O)=O)OC1=O + hydrogen atom ([H]); 417
- C-H: CC(=O)NC1[CH]C(S(C)(=O)=O)OC1=O + hydrogen atom ([H]); 419
- C-H: [CH2]S(=O)(=O)C1CC(NC(C)=O)C(=O)O1 + hydrogen atom ([H]); 442
- N-H: CC(=O)[N]C1CC(S(C)(=O)=O)OC1=O + hydrogen atom ([H]); 454